## Bond strengths, computed (gas phase, 298.15 K, some bonds left out, machine-learned potential, ±0.03 eV)

### C#CCCC(CN)Oc1ccccc1

bond: radicals formed; bond dissociation enthalpy (eV)
C-H: [C]#CCCC(CN)Oc1ccccc1 + [H]; 5.772
C-C: [C]#C + [CH2]CC(CN)Oc1ccccc1; 5.426
C-H: C#CCCC(CN)Oc1cc[c]cc1 + [H]; 4.925
C-H: C#CCCC(CN)Oc1c[c]ccc1 + [H]; 4.871
C-H: C#CCCC(CN)Oc1[c]cccc1 + [H]; 4.868
C-O: C#CCCC([O])CN + [c]1ccccc1; 4.382
N-H: C#CCCC(C[NH])Oc1ccccc1 + [H]; 4.357
C-H: C#CC[CH]C(CN)Oc1ccccc1 + [H]; 4.332
C-H: C#CCC[C](CN)Oc1ccccc1 + [H]; 4.188
C-H: C#CCCC([CH]N)Oc1ccccc1 + [H]; 4.003
C-H: C#C[CH]CC(CN)Oc1ccccc1 + [H]; 3.877
C-C: C#CC[CH2] + NC[CH]Oc1ccccc1; 3.833
C-N: C#CCCC([CH2])Oc1ccccc1 + [NH2]; 3.740
C-C: C#CCC[CH]Oc1ccccc1 + [CH2]N; 3.490
C-C: C#C[CH2] + [CH2]C(CN)Oc1ccccc1; 3.423
C-O: C#CCC[CH]CN + [O]c1ccccc1; 2.991

### C#CCCC(CN)c1ccc(C#N)cc1

C-C: C#CCCC(CN)c1cc[c]cc1 + [C]#N; 5.820
C-H: [C]#CCCC(CN)c1ccc(C#N)cc1 + [H]; 5.776
C-C: [C]#C + [CH2]CC(CN)c1ccc(C#N)cc1; 5.457
C-H: C#CCCC(CN)c1c[c]c(C#N)cc1 + [H]; 4.952
C-H: C#CCCC(CN)c1[c]cc(C#N)cc1 + [H]; 4.879
C-C: C#CCC[CH]CN + N#Cc1cc[c]cc1; 4.507
N-H: C#CCCC(C[NH])c1ccc(C#N)cc1 + [H]; 4.365
C-H: C#CC[CH]C(CN)c1ccc(C#N)cc1 + [H]; 4.357
C-H: C#CCCC([CH]N)c1ccc(C#N)cc1 + [H]; 4.044
C-H: C#C[CH]CC(CN)c1ccc(C#N)cc1 + [H]; 3.889
C-H: C#CCC[C](CN)c1ccc(C#N)cc1 + [H]; 3.845
C-N: C#CCCC([CH2])c1ccc(C#N)cc1 + [NH2]; 3.732
C-C: C#C[CH2] + [CH2]C(CN)c1ccc(C#N)cc1; 3.438
C-C: C#CC[CH2] + N#Cc1ccc([CH]CN)cc1; 3.433
C-C: C#CCC[CH]c1ccc(C#N)cc1 + [CH2]N; 3.058

### C=C(C)C(C)CN

C-H: [CH]=C(C)C(C)CN + [H]; 4.855
C-H: [CH2]C(CN)C(=C)C + [H]; 4.424
N-H: C=C(C)C(C)C[NH] + [H]; 4.347
C-C: C=[C]C(C)CN + [CH3]; 4.271
C-C: C=[C]C + C[CH]CN; 4.225
C-H: C=C(C)C(C)[CH]N + [H]; 3.954
C-H: [CH2]C(=C)C(C)CN + [H]; 3.830
C-H: C=C(C)[C](C)CN + [H]; 3.751
C-N: [CH2]C(C)C(=C)C + [NH2]; 3.746
C-C: C=C(C)[CH]CN + [CH3]; 3.342
C-C: C=C(C)[CH]C + [CH2]N; 2.969

### C=C(C)C(CN)COc1ccccc1

C-H: C=C(C)C(CN)COc1cc[c]cc1 + [H]; 4.928
C-H: C=C(C)C(CN)COc1[c]cccc1 + [H]; 4.893
C-H: C=C(C)C(CN)COc1c[c]ccc1 + [H]; 4.880
C-H: [CH]=C(C)C(CN)COc1ccccc1 + [H]; 4.857
C-O: C=C(C)C(CN)C[O] + [c]1ccccc1; 4.420
N-H: C=C(C)C(C[NH])COc1ccccc1 + [H]; 4.336
C-C: C=[C]C(CN)COc1ccccc1 + [CH3]; 4.290
C-C: C=[C]C + NC[CH]COc1ccccc1; 4.255
C-H: C=C(C)C([CH]Oc1ccccc1)CN + [H]; 4.159
C-H: C=C(C)C([CH]N)COc1ccccc1 + [H]; 3.943
C-H: [CH2]C(=C)C(CN)COc1ccccc1 + [H]; 3.825
C-H: C=C(C)[C](CN)COc1ccccc1 + [H]; 3.772
C-N: [CH2]C(COc1ccccc1)C(=C)C + [NH2]; 3.744
C-C: C=C(C)[CH]CN + [CH2]Oc1ccccc1; 3.263
C-C: C=C(C)[CH]COc1ccccc1 + [CH2]N; 3.027
C-O: [CH2]C(CN)C(=C)C + [O]c1ccccc1; 2.934

### C=C(C)C(CN)Cc1ccc(C)cc1

C-H: C=C(C)C(CN)Cc1[c]cc(C)cc1 + [H]; 4.870
C-H: C=C(C)C(CN)Cc1c[c]c(C)cc1 + [H]; 4.863
C-H: [CH]=C(C)C(CN)Cc1ccc(C)cc1 + [H]; 4.836
C-C: [CH2]C(CN)C(=C)C + Cc1cc[c]cc1; 4.504
C-C: C=C(C)C(CN)Cc1cc[c]cc1 + [CH3]; 4.471
N-H: C=C(C)C(C[NH])Cc1ccc(C)cc1 + [H]; 4.339
C-C: C=[C]C(CN)Cc1ccc(C)cc1 + [CH3]; 4.250
C-C: C=[C]C + Cc1ccc(C[CH]CN)cc1; 4.233
C-H: C=C(C)C([CH]N)Cc1ccc(C)cc1 + [H]; 3.970
C-H: [CH2]c1ccc(CC(CN)C(=C)C)cc1 + [H]; 3.866
C-H: [CH2]C(=C)C(CN)Cc1ccc(C)cc1 + [H]; 3.825
C-H: C=C(C)C([CH]c1ccc(C)cc1)CN + [H]; 3.803
C-H: C=C(C)[C](CN)Cc1ccc(C)cc1 + [H]; 3.761
C-N: [CH2]C(Cc1ccc(C)cc1)C(=C)C + [NH2]; 3.745
C-C: C=C(C)[CH]Cc1ccc(C)cc1 + [CH2]N; 3.017
C-C: C=C(C)[CH]CN + [CH2]c1ccc(C)cc1; 2.816

### C=C(C)CC(CN)CCO

C-H: [CH]=C(C)CC(CN)CCO + [H]; 4.808
O-H: C=C(C)CC(CN)CC[O] + [H]; 4.518
N-H: C=C(C)CC(C[NH])CCO + [H]; 4.272
C-H: C=C(C)CC([CH]CO)CN + [H]; 4.235
C-C: C=[C]CC(CN)CCO + [CH3]; 4.145
C-C: C=[C]C + [CH2]C(CN)CCO; 4.100
C-H: C=C(C)C[C](CN)CCO + [H]; 4.020
C-O: [CH2]CC(CN)CC(=C)C + [OH]; 4.016
C-H: C=C(C)CC([CH]N)CCO + [H]; 3.990
C-H: [CH2]C(=C)CC(CN)CCO + [H]; 3.847
C-H: C=C(C)CC(CN)C[CH]O + [H]; 3.826
C-C: C=C(C)C[CH]CN + [CH2]CO; 3.784
C-N: [CH2]C(CCO)CC(=C)C + [NH2]; 3.695
C-C: [CH2]C(CN)CC(=C)C + [CH2]O; 3.692
C-H: C=C(C)[CH]C(CN)CCO + [H]; 3.656
C-C: C=C(C)C[CH]CCO + [CH2]N; 3.431
C-C: [CH2]C(=C)C + NC[CH]CCO; 3.042

### C=CC(CN)CS(C)(=O)=O

C-H: [CH]=CC(CN)CS(C)(=O)=O + [H]; 4.834
C-H: C=[C]C(CN)CS(C)(=O)=O + [H]; 4.645
C-H: [CH2]S(=O)(=O)CC(C=C)CN + [H]; 4.469
N-H: C=CC(C[NH])CS(C)(=O)=O + [H]; 4.296
C-H: C=CC([CH]S(C)(=O)=O)CN + [H]; 4.286
C-C: [CH]=C + CS(=O)(=O)C[CH]CN; 4.172
C-H: C=CC([CH]N)CS(C)(=O)=O + [H]; 3.959
C-N: [CH2]C(C=C)CS(C)(=O)=O + [NH2]; 3.743
C-H: C=C[C](CN)CS(C)(=O)=O + [H]; 3.631
C-C: C=C[CH]CN + [CH2]S(C)(=O)=O; 3.395
C-S: [CH2]C(C=C)CN + C[S](=O)=O; 3.103
C-S: C=CC(CN)C[S](=O)=O + [CH3]; 3.038
C-C: C=C[CH]CS(C)(=O)=O + [CH2]N; 2.867

### C=CC(CN)Cc1ccc([N+](=O)[O-])cc1

C-H: C=CC(CN)Cc1c[c]c([N+](=O)[O-])cc1 + [H]; 4.978
C-H: C=CC(CN)Cc1[c]cc([N+](=O)[O-])cc1 + [H]; 4.908
C-H: [CH]=CC(CN)Cc1ccc([N+](=O)[O-])cc1 + [H]; 4.803
C-H: C=[C]C(CN)Cc1ccc([N+](=O)[O-])cc1 + [H]; 4.680
C-C: [CH2]C(C=C)CN + O=[N+]([O-])c1cc[c]cc1; 4.529
C-C: [CH]=C + NC[CH]Cc1ccc([N+](=O)[O-])cc1; 4.316
N-H: C=CC(C[NH])Cc1ccc([N+](=O)[O-])cc1 + [H]; 4.311
C-H: C=CC([CH]N)Cc1ccc([N+](=O)[O-])cc1 + [H]; 4.011
C-H: C=CC([CH]c1ccc([N+](=O)[O-])cc1)CN + [H]; 3.821
C-N: [CH2]C(C=C)Cc1ccc([N+](=O)[O-])cc1 + [NH2]; 3.755
C-H: C=C[C](CN)Cc1ccc([N+](=O)[O-])cc1 + [H]; 3.679
C-C: C=C[CH]Cc1ccc([N+](=O)[O-])cc1 + [CH2]N; 2.981
C-C: C=C[CH]CN + [CH2]c1ccc([N+](=O)[O-])cc1; 2.762